Electron affinities of radicals (calculated, gas phase, 298.15 K, ±1.8 kJ/mol)

radical,anion,electron affinity (kJ/mol)
[CH2]C(=O)CC#CS,[CH2-]C(=O)CC#CS,201.2
CC(=O)CC#C[S],CC(=O)CC#C[S-],261.8